**Vibrations (calculated, gas phase, harmonic)**

C=Cc1cc(F)on1, C5H4FNO

Vibrational wavenumbers, cm⁻¹: 100, 188, 191, 372, 418, 508, 585, 598, 672, 741, 755, 788, 938, 944, 995, 1016, 1031, 1046, 1182, 1313, 1348, 1429, 1503, 1520, 1674, 1699, 3159, 3194, 3254, 3300
Zero-point energy: 2.260 eV
Entropy at 298.15 K (vibrations below 60 cm^-1 counted as 60): 340.2 J/(mol K)
Rotational constants (GHz): 5.969, 1.362, 1.109

C=Cc1cc(S(C)(=O)=O)no1, C6H7NO3S

Vibrational wavenumbers, cm⁻¹: 14, 64, 120, 132, 193, 217, 239, 267, 321, 352, 421, 478, 526, 565, 569, 680, 682, 750, 783, 818, 956, 959, 965, 980, 1003, 1008, 1016, 1046, 1122, 1193, 1308, 1321, 1358, 1386, 1398, 1444, 1453, 1458, 1492, 1595, 1698, 3068, 3166, 3174, 3192, 3196, 3264, 3290
Zero-point energy: 3.515 eV
Entropy at 298.15 K (vibrations below 60 cm^-1 counted as 60): 428.2 J/(mol K)
Rotational constants (GHz): 2.887, 0.524, 0.487